Heats of reaction, computed (isolated molecules, 298.15 K, machine-learned potential, ±4 kJ/mol):

reaction: type; ΔH (kJ/mol); ΔG (kJ/mol)
- CCc1c(C)nc(C(F)F)c2c(P(C)C)c3c(cc12)CC(Cl)CC3 + O[N+](=O)[O-] ⇌ CCc1c(C)nc(C(F)F)c2c(P(C)C)c3c(c([N+](=O)[O-])c12)CC(Cl)CC3 + O: nitration of the aromatic ring with nitric acid; -87.7; -79.5
- CCc1c(C)nc(C(F)F)c2c(P(C)C)c3c(cc12)CC(Cl)CC3 ⇌ CCc1c(C)nc(C(F)F)c2c(P(C)C)c3c(cc12)CC=CC3 + Cl: loss of hydrogen chloride; 59.9; 10.8
- CCc1c(C)nc(C(F)F)c2c(P(C)C)c3c(cc12)CC(Cl)CC3 ⇌ CCc1c(C)nc(C(F)F)c2c(P(C)C)c3c(cc12)C=CCC3 + Cl: loss of hydrogen chloride; 41.6; -3.2
- CCc1c(C)nc(C(F)F)c2c(P(C)C)c3c(cc12)CC(Cl)CC3 + C ⇌ CCc1c(C)nc(C)c2c(P(C)C)c3c(cc12)CC(Cl)CC3 + FCF: exchange of groups with methane; 11.9; 4.4
- CCc1c(CC(=O)n2cncn2)ncnc1SC + ClCl ⇌ CCc1c(CC(=O)n2cnc(Cl)n2)ncnc1SC + Cl: chlorination of the aromatic ring; -112.5; -108.8
- CCc1c(CC(=O)n2cncn2)ncnc1SC + O[N+](=O)[O-] ⇌ CCc1c(CC(=O)n2cncn2)nc([N+](=O)[O-])nc1SC + O: nitration of the aromatic ring with nitric acid; -105.7; -100.8
- CCc1c(CC(=O)n2cncn2)ncnc1SC + CN ⇌ CCc1c(CC(=NC)n2cncn2)ncnc1SC + O: imine formation with methylamine; 5.6; 10.0
- CCc1c(CC(=O)n2cncn2)ncnc1SC + NO ⇌ CCc1c(CC(=NO)n2cncn2)ncnc1SC + O: oxime formation; -13.9; -8.7
- CCc1c(CCO)ncc(C#CO)c1C(=O)OC ⇌ C=Cc1ncc(C#CO)c(C(=O)OC)c1CC + O: loss of water; 39.9; -9.4
- CCc1c(CCO)ncc(C#CO)c1C(=O)OC + O ⇌ CCc1c(CCO)ncc(C#CO)c1C(=O)O + CO: hydrolysis of the C(=O)-O bond; 25.3; 20.6
- CCc1c(CCO)ncc(C#CO)c1C(=O)OC + C ⇌ CCc1c(CCO)ncc(C#CO)c1C + COC=O: exchange of groups with methane; 17.8; 7.8
- CCc1c(CCO)ncc(C#CO)c1C(=O)OC + ClCl ⇌ CCc1c(CCO)nc(Cl)c(C#CO)c1C(=O)OC + Cl: chlorination of the aromatic ring; -125.0; -122.6
- CCc1c(F)c(C)cc(F)c1NC(=O)c1ccccc1 + ClCl ⇌ CCc1c(F)c(C)c(Cl)c(F)c1NC(=O)c1ccccc1 + Cl: chlorination of the aromatic ring; -109.9; -107.0
- CCc1c(F)c(C)cc(F)c1NC(=O)c1ccccc1 + C ⇌ CCc1c(F)c(C)cc(F)c1NC=O + Cc1ccccc1: exchange of groups with methane; 38.5; 23.2
- CCc1c(F)c(C)cc(F)c1NC(=O)c1ccccc1 + O[N+](=O)[O-] ⇌ CCc1c(F)c(C)c([N+](=O)[O-])c(F)c1NC(=O)c1ccccc1 + O: nitration of the aromatic ring with nitric acid; -91.3; -84.8
- CCc1c(F)c(C)cc(F)c1NC(=O)c1ccccc1 + ClCl ⇌ Cc1cc(F)c(NC(=O)c2ccccc2)c(C(C)Cl)c1F + Cl: chlorination of a saturated carbon; -122.4; -117.0
- CCc1c(F)c(N[Si](C)(C)C)cc2ncncc12 + O[N+](=O)[O-] ⇌ CCc1c(F)c(N[Si](C)(C)C)c([N+](=O)[O-])c2ncncc12 + O: nitration of the aromatic ring with nitric acid; -94.2; -86.3
- CCc1c(F)c(N[Si](C)(C)C)cc2ncncc12 + ClCl ⇌ C[Si](C)(C)Nc1cc2ncncc2c(CCCl)c1F + Cl: chlorination of a saturated carbon; -117.8; -114.8
- CCc1c(F)c(N[Si](C)(C)C)cc2ncncc12 + ClCl ⇌ CCc1c(F)c(N[Si](C)(C)C)cc2ncnc(Cl)c12 + Cl: chlorination of the aromatic ring; -112.2; -107.5
- CCc1c(F)c(N[Si](C)(C)C)cc2ncncc12 + ClCl ⇌ CCc1c(F)c(N[Si](C)(C)C)c(Cl)c2ncncc12 + Cl: chlorination of the aromatic ring; -110.4; -106.5
- CCc1c(F)c(S(N)(=O)=O)cc(B(O)O)c1NC(C)=O + ClCl ⇌ CC(=O)Nc1c(B(O)O)cc(S(N)(=O)=O)c(F)c1CCCl + Cl: chlorination of a saturated carbon; -108.4; -105.8
- CCc1c(F)c(S(N)(=O)=O)cc(B(O)O)c1NC(C)=O + O ⇌ CC(=O)O + CCc1c(N)c(B(O)O)cc(S(N)(=O)=O)c1F: hydrolysis of the C(=O)-N bond; -1.8; -11.0
- CCc1c(F)c(S(N)(=O)=O)cc(B(O)O)c1NC(C)=O + ClCl ⇌ CCc1c(F)c(S(N)(=O)=O)c(Cl)c(B(O)O)c1NC(C)=O + Cl: chlorination of the aromatic ring; -65.3; -64.0
- CCc1c(F)c(S(N)(=O)=O)cc(B(O)O)c1NC(C)=O + C ⇌ CC + CCc1c(F)c(S(N)(=O)=O)cc(B(O)O)c1NC=O: exchange of groups with methane; 40.2; 38.0